## Conformers (computed, isolated molecules, atoms numbered as in the SMILES, hydrogens last, from a machine-learned potential, ±0.4 kJ/mol)

### NCc1cnc(Cl)cn1

conformer	shape	energy above the lowest (kJ/mol)
1	H10-N1-C2-C3 -57°; N1-C2-C3-C4 179°	0.00
2	H10-N1-C2-C3 -177°; N1-C2-C3-C4 72°	0.26
3	H10-N1-C2-C3 -71°; N1-C2-C3-C4 65°	7.98

### CN(C)c1cccc(S(=O)(=O)NCF)c1

conformer	shape	energy above the lowest (kJ/mol)
1	C1-N2-C4-C5 -165°; C7-C8-S9-O10 -158°; C8-S9-N12-C13 77°; S9-N12-C13-F14 -80°	0.00
2	C1-N2-C4-C5 165°; C7-C8-S9-O10 -157°; C8-S9-N12-C13 -75°; S9-N12-C13-F14 81°	1.27
3	C1-N2-C4-C5 -17°; C7-C8-S9-O10 23°; C8-S9-N12-C13 111°; S9-N12-C13-F14 82°	9.19
4	C1-N2-C4-C5 -16°; C7-C8-S9-O10 26°; C8-S9-N12-C13 -110°; S9-N12-C13-F14 -82°	9.20
5	C1-N2-C4-C5 166°; C7-C8-S9-O10 162°; C8-S9-N12-C13 111°; S9-N12-C13-F14 83°	9.56

### CN(C)[C@@H]1CCC(=O)N1

conformer	shape	energy above the lowest (kJ/mol)
1	C1-N2-C4-C5 58°	0.00
2	C1-N2-C4-C5 -75°	5.35
3	C1-N2-C4-C5 163°	5.46
4	C1-N2-C4-C5 176°	9.14

### C1CC[C@@H]2C[C@@H]3NCCC[C@@H]3[C@@H]2CC1

conformer	shape	energy above the lowest (kJ/mol)
1	C5 on C6 equatorial; C12 on C11 axial	0.00
2	differs in other angles	5.73
3	differs in other angles	11.45
4	differs in other angles	14.62
5	differs in other angles	17.51

### C1CC[C@@H]2C[C@@H]3NCCC[C@@H]3[C@H]2CC1

conformer	shape	energy above the lowest (kJ/mol)
1	C5 on C6 axial; C12 on C11 equatorial	0.00
2	differs in other angles	7.36
3	differs in other angles	10.14
4	differs in other angles	14.13
5	differs in other angles	24.61

### C1CC[C@@H]2C[C@@H]3NCCC[C@H]3[C@H]2CC1

conformer	shape	energy above the lowest (kJ/mol)
1	C5 on C6 equatorial; C12 on C11 equatorial	0.00
2	C5 on C6 equatorial; C12 on C11 equatorial	3.63
3	differs in other angles	26.58
4	differs in other angles	29.43